Proton affinities (calculated, gas phase, 298.15 K, ±0.02 eV):

**COCC(C)OC(C)=O**

ion formed,atom,proton affinity (eV)
COCC(C)OC(C)=[OH+],O,8.895
COCC(C)[OH+]C(C)=O,O,8.304

**CC(C)(C)c1ccccc1C(=O)O**

ion formed,atom,proton affinity (eV)
CC(C)(C)c1ccccc1C(O)=[OH+],O,8.616